**Computed electron affinities of radicals (gas phase, 298.15 K, from a machine-learned potential, ±0.02 eV)**

radical	anion	electron affinity (eV)
[CH2]C(=O)C=CSC(C=C)CC	C=CC(CC)SC=CC([CH2-])=O	2.108